Computed positions (Å) and forces (kcal/mol/Å, ±0.2), one bond to hydrogen stretched or pressed. Atoms in the order of the SMILES, hydrogens last

molecule	bond	relaxed length (Å)	length (Å)	force on H, away from its neighbour (kcal/mol/Å)	energy above the relaxed shape (kcal/mol)
C=CO[C@H](/C=C\C=O)[N+](=O)[O-]	C1–H13	1.079	1.403	-112.1	24.4
C[C@H]1C(=O)NC(=O)[C@@H]1P(C)C	C1–H12	1.090	1.308	-90.4	12.1
N/N=C/C=C\c1ccccc1	C4–H15	1.083	1.299	-96.1	12.7
COC(=O)[C@H]1C[C@H]1/C=C\c1ccncc1	C6–H21	1.081	1.189	-64.7	3.9
O=C(Cc1ccc(C(F)(F)F)cc1)/N=C\[SiH3]	Si16–H26	1.471	1.617	-45.5	3.7
CC(=O)O[C@H]1NC(=O)[C@H]1P(C)C	C11–H20	1.090	1.416	-103.8	23.0

C=CO[C@H](/C=C\C=O)[N+](=O)[O-]

C1: at (0.895, 1.168, -2.382); force (27.2, -91.4, 18.3)
C2: at (0.232, 1.943, -1.530); force (1.6, -9.1, 4.2)
O3: at (-0.211, 1.607, -0.274); force (-0.3, 0.8, 0.5)
C4: at (-0.026, 0.302, 0.115); force (-0.3, -0.7, -0.1)
C5: at (-0.773, 0.088, 1.391); force (0.0, 0.4, 0.5)
C6: at (-1.291, -1.074, 1.801); force (0.1, 0.1, -0.3)
C7: at (-1.228, -2.346, 1.055); force (0.2, 0.1, 0.0)
O8: at (-1.732, -3.360, 1.482); force (-0.1, -0.1, 0.1)
N9: at (1.466, 0.035, 0.404); force (-1.1, 0.3, 0.6)
O10: at (2.144, 0.958, 0.795); force (-0.1, -0.6, -0.2)
O11: at (1.824, -1.122, 0.241); force (0.5, 0.1, 0.2)
H12: at (1.165, 1.586, -3.339); force (2.4, -5.8, -0.7)
H13: at (1.286, -0.153, -2.115); force (-30.6, 105.5, -22.5)
H14: at (-0.033, 2.966, -1.746); force (0.6, 0.2, -1.6)
H15: at (-0.265, -0.407, -0.674); force (0.2, 0.4, 0.7)
H16: at (-0.855, 0.977, 2.002); force (-0.2, -0.2, 0.0)
H17: at (-1.811, -1.128, 2.748); force (0.0, 0.1, 0.3)
H18: at (-0.699, -2.347, 0.091); force (0.0, 0.0, -0.2)

C[C@H]1C(=O)NC(=O)[C@@H]1P(C)C

C1: at (-0.660, -2.768, -0.168); force (5.3, -13.0, 74.8)
C2: at (-0.741, -1.264, -0.408); force (1.2, -1.7, 5.4)
C3: at (-1.981, -0.701, 0.262); force (-1.9, 0.2, 0.4)
O4: at (-3.131, -0.957, 0.007); force (1.2, 0.2, 0.0)
N5: at (-1.560, 0.157, 1.262); force (-0.5, -0.2, -0.5)
C6: at (-0.184, 0.285, 1.365); force (0.3, 0.1, 0.7)
O7: at (0.377, 0.923, 2.223); force (-0.1, -0.3, -0.4)
C8: at (0.425, -0.475, 0.210); force (0.9, 0.1, -0.4)
P9: at (1.224, 0.637, -1.060); force (0.0, 0.3, 0.3)
C10: at (-0.029, 1.978, -1.152); force (-0.3, 0.2, -0.3)
C11: at (2.500, 1.478, -0.050); force (0.5, -0.3, -0.4)
H12: at (-0.561, -3.025, 1.111); force (-6.8, 17.5, -88.4)
H13: at (0.214, -3.179, -0.669); force (1.0, -1.0, 4.5)
H14: at (-1.551, -3.261, -0.551); force (-0.3, -0.9, 4.7)
H15: at (-0.831, -1.080, -1.481); force (0.0, -1.1, -0.4)
H16: at (-2.196, 0.614, 1.895); force (0.2, -0.2, -0.1)
H17: at (1.216, -1.125, 0.588); force (-0.6, 0.1, -0.2)
H18: at (-0.967, 1.596, -1.555); force (0.2, 0.0, 0.1)
H19: at (0.339, 2.738, -1.841); force (0.1, -0.1, -0.1)
H20: at (-0.214, 2.446, -0.184); force (-0.1, 0.0, 0.1)
H21: at (2.091, 1.914, 0.858); force (-0.2, 0.0, 0.4)
H22: at (2.952, 2.258, -0.663); force (0.0, -0.1, -0.1)
H23: at (3.282, 0.766, 0.215); force (-0.3, 0.2, -0.1)

N/N=C/C=C\c1ccccc1

N1: at (-0.443, 3.989, 1.078); force (-0.1, -0.3, 0.0)
N2: at (-1.042, 2.870, 1.606); force (0.5, 0.4, -0.4)
C3: at (-0.762, 1.750, 1.042); force (-4.3, 1.9, 5.0)
C4: at (-1.337, 0.530, 1.566); force (-57.0, 9.9, 62.6)
C5: at (-1.103, -0.718, 1.118); force (-4.7, -0.1, 4.7)
C6: at (-0.149, -1.126, 0.078); force (1.4, 0.3, -0.9)
C7: at (-0.515, -2.128, -0.827); force (0.1, -0.1, 0.0)
C8: at (0.359, -2.547, -1.822); force (-0.6, 0.0, 0.4)
C9: at (1.625, -1.981, -1.921); force (-0.1, -0.2, -0.2)
C10: at (2.012, -1.003, -1.012); force (1.0, 0.4, 0.0)
C11: at (1.137, -0.582, -0.019); force (-0.5, 0.2, 0.3)
H12: at (-1.011, 4.797, 1.271); force (0.2, 0.0, 0.0)
H13: at (-0.226, 3.913, 0.090); force (0.0, 0.3, -0.2)
H14: at (-0.126, 1.710, 0.156); force (-0.2, -1.0, 0.0)
H15: at (-2.200, 0.703, 2.521); force (64.0, -11.8, -70.7)
H16: at (-1.693, -1.519, 1.548); force (0.5, 0.3, -0.5)
H17: at (-1.498, -2.574, -0.749); force (-0.1, 0.0, -0.1)
H18: at (0.053, -3.317, -2.515); force (0.0, 0.0, 0.0)
H19: at (2.309, -2.310, -2.690); force (0.2, 0.0, -0.2)
H20: at (3.005, -0.576, -1.067); force (-0.4, -0.1, 0.1)
H21: at (1.461, 0.150, 0.707); force (0.0, 0.0, 0.1)

COC(=O)[C@H]1C[C@H]1/C=C\c1ccncc1

C1: at (-4.114, -1.187, 0.747); force (0.0, 0.5, 0.5)
O2: at (-3.271, -0.093, 0.370); force (0.3, 0.1, 0.0)
C3: at (-2.315, 0.206, 1.265); force (-0.6, -0.8, 0.5)
O4: at (-2.168, -0.388, 2.306); force (-0.3, 0.2, -0.9)
C5: at (-1.482, 1.333, 0.793); force (0.1, -0.3, 1.9)
C6: at (-0.667, 2.078, 1.810); force (-4.7, -19.5, 56.2)
C7: at (0.042, 1.177, 0.852); force (0.3, -0.8, 1.7)
C8: at (0.665, -0.070, 1.336); force (-0.6, 0.5, 0.2)
C9: at (1.554, -0.811, 0.661); force (0.4, -0.6, -0.4)
C10: at (2.017, -0.595, -0.717); force (0.5, -0.2, 0.0)
C11: at (1.175, -0.171, -1.748); force (-0.2, -0.1, 0.2)
C12: at (1.693, -0.010, -3.026); force (-0.2, 0.1, -0.6)
N13: at (2.967, -0.236, -3.352); force (0.2, 0.1, 0.2)
C14: at (3.767, -0.655, -2.367); force (-0.6, -0.2, 0.3)
C15: at (3.345, -0.856, -1.060); force (-0.4, 0.5, -0.6)
H16: at (-4.821, -1.301, -0.066); force (-0.2, -0.1, 0.1)
H17: at (-4.629, -0.962, 1.678); force (0.2, -0.2, -0.5)
H18: at (-3.524, -2.090, 0.876); force (0.1, -0.2, 0.0)
H19: at (-1.871, 1.869, -0.058); force (-0.4, 0.1, 0.1)
H20: at (-0.567, 3.145, 1.683); force (-0.3, -0.6, 1.7)
H21: at (-0.770, 1.686, 2.928); force (5.3, 21.2, -60.9)
H22: at (0.544, 1.659, 0.026); force (0.3, 0.1, 0.0)
H23: at (0.400, -0.378, 2.339); force (0.0, 0.2, -0.3)
H24: at (2.007, -1.650, 1.177); force (0.0, 0.1, -0.1)
H25: at (0.124, 0.001, -1.566); force (0.1, 0.0, 0.0)
H26: at (1.047, 0.310, -3.835); force (0.2, 0.0, 0.4)
H27: at (4.797, -0.844, -2.640); force (0.4, -0.1, -0.2)
H28: at (4.046, -1.202, -0.313); force (0.1, -0.1, 0.3)

O=C(Cc1ccc(C(F)(F)F)cc1)/N=C\[SiH3]

O1: at (-2.866, 1.592, 0.632); force (-0.3, 0.1, -0.2)
C2: at (-1.915, 1.318, 1.327); force (0.0, 0.1, 0.0)
C3: at (-0.592, 2.046, 1.262); force (0.4, 0.6, 0.1)
C4: at (0.360, 1.223, 0.429); force (-0.2, 0.1, -0.3)
C5: at (1.206, 0.291, 1.024); force (0.3, -0.4, 0.0)
C6: at (2.037, -0.508, 0.247); force (0.1, 0.1, 0.3)
C7: at (2.021, -0.373, -1.135); force (0.1, -0.2, 0.1)
C8: at (2.878, -1.259, -1.989); force (0.3, -0.2, -0.3)
F9: at (3.342, -0.615, -3.066); force (-0.1, -0.1, 0.4)
F10: at (2.194, -2.321, -2.439); force (-0.2, 0.0, -0.1)
F11: at (3.934, -1.734, -1.321); force (0.1, 0.2, 0.0)
C12: at (1.179, 0.552, -1.743); force (0.0, 0.1, 0.0)
C13: at (0.351, 1.343, -0.961); force (-0.4, 0.3, -0.1)
N14: at (-1.955, 0.286, 2.287); force (0.2, -0.7, 0.0)
C15: at (-2.318, -0.879, 1.896); force (-1.1, 0.7, -0.8)
Si16: at (-2.745, -1.423, 0.125); force (-41.8, 4.2, -5.7)
H17: at (-0.202, 2.177, 2.269); force (0.0, 0.0, 0.1)
H18: at (-0.764, 3.017, 0.803); force (-0.1, -0.3, 0.0)
H19: at (1.217, 0.189, 2.101); force (0.0, 0.1, 0.1)
H20: at (2.700, -1.222, 0.714); force (-0.2, 0.0, -0.1)
H21: at (1.175, 0.654, -2.818); force (0.0, 0.0, 0.0)
H22: at (-0.312, 2.059, -1.429); force (0.2, -0.1, 0.1)
H23: at (-2.389, -1.624, 2.688); force (-0.1, -0.4, 0.1)
H24: at (-1.958, -0.659, -0.855); force (-0.9, 0.2, -0.1)
H25: at (-2.390, -2.854, 0.053); force (-1.0, 0.4, -0.2)
H26: at (-4.335, -1.260, -0.120); force (44.7, -4.8, 6.9)

CC(=O)O[C@H]1NC(=O)[C@H]1P(C)C

C1: at (2.711, -0.460, 2.411); force (0.8, -0.1, 0.5)
C2: at (2.513, -0.503, 0.930); force (-0.7, 0.6, 0.4)
O3: at (3.220, -1.065, 0.134); force (0.7, -0.6, -0.8)
O4: at (1.400, 0.173, 0.567); force (-0.3, 0.1, -0.4)
C5: at (1.166, 0.186, -0.839); force (0.2, 0.0, 1.1)
N6: at (0.780, -1.087, -1.390); force (-0.1, -0.2, -0.2)
C7: at (-0.453, -0.663, -1.830); force (-0.1, -0.6, -0.5)
O8: at (-1.322, -1.201, -2.459); force (0.3, 0.6, 0.5)
C9: at (-0.235, 0.723, -1.200); force (-1.9, -0.1, -1.5)
P10: at (-1.368, 1.258, 0.164); force (-3.9, 1.0, 4.9)
C11: at (-2.862, 1.481, -0.883); force (-65.3, 11.8, 52.4)
C12: at (-1.788, -0.360, 0.924); force (0.3, 0.1, -0.6)
H13: at (1.890, -0.981, 2.899); force (-0.2, -0.1, 0.0)
H14: at (2.700, 0.571, 2.757); force (0.0, 0.0, 0.0)
H15: at (3.652, -0.936, 2.663); force (-0.4, 0.1, 0.0)
H16: at (2.017, 0.653, -1.328); force (0.1, 0.2, -0.2)
H17: at (1.341, -1.893, -1.612); force (0.1, 0.0, 0.0)
H18: at (-0.211, 1.518, -1.945); force (0.3, 0.0, -0.2)
H19: at (-2.745, 2.368, -1.505); force (-5.6, 1.8, 3.6)
H20: at (-3.978, 1.685, -0.035); force (81.5, -14.7, -62.6)
H21: at (-3.046, 0.615, -1.519); force (-5.9, 0.0, 3.6)
H22: at (-0.927, -0.747, 1.464); force (0.6, -0.3, 0.2)
H23: at (-2.117, -1.093, 0.187); force (-0.1, 0.1, 0.1)
H24: at (-2.592, -0.194, 1.640); force (-0.2, 0.3, -0.1)